Calculated geometry (gas phase, Å, at the energy minimum):

COC(C)(C)c1cc[nH]c1, C8H13NO

Rotational constants (GHz): 2.180, 0.995, 0.947

23
COC(C)(C)c1cc[nH]c1
C 1.66 -1.68 -0.37
O 1.04 -0.78 -1.27
C -0.23 -0.27 -0.86
C -0.64 0.65 -2.00
C -1.24 -1.40 -0.72
C -0.09 0.51 0.41
C 0.87 1.54 0.65
C 0.67 2.01 1.92
N -0.38 1.32 2.46
C -0.84 0.40 1.56
H 2.66 -1.85 -0.74
H 1.13 -2.63 -0.33
H 1.71 -1.26 0.64
H -0.70 0.08 -2.93
H 0.10 1.44 -2.12
H -1.60 1.10 -1.80
H -1.01 -2.06 0.12
H -1.25 -2.00 -1.64
H -2.24 -1.00 -0.57
H 1.63 1.87 -0.04
H 1.18 2.78 2.47
H -0.75 1.47 3.38
H -1.67 -0.24 1.80

COC(C)(C)c1ccccc1[C@@H](C)c1ncc(N)cn1, C16H21N3O

Rotational constants (GHz): 0.589, 0.221, 0.204

41
COC(C)(C)c1ccccc1[C@@H](C)c1ncc(N)cn1
C 1.86 0.14 -3.04
O 1.27 1.09 -2.17
C 1.88 1.18 -0.87
C 1.18 2.34 -0.18
C 3.35 1.55 -1.04
C 1.67 -0.12 -0.08
C 2.75 -0.67 0.62
C 2.62 -1.83 1.38
C 1.39 -2.47 1.45
C 0.31 -1.94 0.76
C 0.42 -0.77 -0.00
C -0.85 -0.31 -0.72
C -1.24 -1.31 -1.81
C -1.96 -0.10 0.28
N -2.05 1.12 0.82
C -3.01 1.32 1.72
C -3.91 0.32 2.10
N -4.95 0.56 2.99
C -3.73 -0.90 1.47
N -2.77 -1.12 0.57
H 1.99 -0.83 -2.54
H 1.17 0.02 -3.87
H 2.82 0.48 -3.42
H 0.11 2.16 -0.04
H 1.62 2.49 0.81
H 1.31 3.24 -0.77
H 3.41 2.40 -1.72
H 3.95 0.73 -1.46
H 3.79 1.84 -0.09
H 3.71 -0.20 0.58
H 3.48 -2.22 1.91
H 1.27 -3.37 2.04
H -0.65 -2.43 0.82
H -0.66 0.65 -1.19
H -2.14 -0.98 -2.32
H -1.43 -2.30 -1.39
H -0.44 -1.39 -2.54
H -3.08 2.31 2.15
H -4.78 1.31 3.64
H -5.29 -0.26 3.46
H -4.39 -1.74 1.69